Bonds broken and formed (computed, isolated molecules, 298.15 K, bond dissociation enthalpies in kcal/mol, ±0.6 kcal/mol)

COCc1ccc(-c2ccc(N)cc2)[nH]1 + S → Nc1ccc(S)cc1 + COCc1ccc[nH]1: ΔH 10.1 kcal/mol
  broken: C-C in COCc1ccc(-c2ccc(N)cc2)[nH]1 127.2, S-H in S 90.9
  formed: C-S in Nc1ccc(S)cc1 88.4, C-H in COCc1ccc[nH]1 119.6

N#CC1CC(CO)C(=O)O1 + C → CC#N + O=C1OCCC1CO: ΔH -2.3 kcal/mol
  broken: C-C in N#CC1CC(CO)C(=O)O1 113.0, C-H in C 104.7
  formed: C-C in CC#N 122.3, C-H in O=C1OCCC1CO 97.7